Calculated tautomeric equilibria (gas phase, 298.15 K, from a machine-learned potential, ±0.5 kcal/mol)

tautomer A           tautomer B           ΔH (A to B) (kcal/mol)  ΔG (A to B) (kcal/mol)  B at equilibrium (%)
C#CCCC(=O)OCCO       C#CCC=C(O)OCCO       26.3                    25.4                    <1
C#CCOC(=O)CBr        C#CCOC(O)=CBr        22.9                    23.3                    <1
C#CCOC(=O)CC(=O)OC   C#CCOC(=O)C=C(O)OC   8.7                     9.7                     <1
C#CCOC(=O)CC(=O)OC   C#CCOC(O)=CC(=O)OC   9.0                     10.3                    <1
C#CCOC(=O)CC(C)(C)C  C#CCOC(O)=CC(C)(C)C  28.3                    28.1                    <1
C#CCOC(=O)CC(F)(F)F  C#CCOC(O)=CC(F)(F)F  22.6                    23.2                    <1
C#CCOC(=O)CC(N)=O    C#CCOC(=O)CC(=N)O    12.9                    13.0                    <1
C#CCOC(=O)CC(N)=O    C#CCOC(O)=CC(N)=O    10.1                    10.4                    <1
C#CCOC(=O)CC(N)=O    C#CCOC(O)=CC(=N)O    23.8                    24.8                    <1
C#CCOC(=O)CC(N)=O    C#CCOC(=O)C=C(N)O    6.7                     7.4                     <1